Acidities of C=CCNc1cccc(C)c1, calculated (gas phase, 298.15 K, machine-learned potential, ±0.5 kcal/mol)

{"ion_formed": "C=CC[N-]c1cccc(C)c1", "atom": "N", "deprotonation_enthalpy_kcal_per_mol": 362.6}